Heats of reaction, calculated (gas phase, 298.15 K, ±3 kJ/mol)

reaction,type,reaction enthalpy (kJ/mol),Gibbs energy of reaction (kJ/mol),log10 K
OCCc1cnccc1C1CC1 → C=Cc1cnccc1C1CC1 + O,reverse of the addition of water to the C=C bond,32,-15,2.6
CC(O)c1cnccc1C1CC1 → C=Cc1cnccc1C1CC1 + O,reverse of the addition of water to the C=C bond,39,-8,1.3